**Deprotonation enthalpies, calculated (isolated molecules, 298.15 K, from a machine-learned potential, ±0.6 kcal/mol)**

C#CCNS(=O)(=O)c1cccc(C(F)(F)F)c1:

| ion formed | atom | deprotonation enthalpy (kcal/mol) |
| --- | --- | --- |
| C#CC[N-]S(=O)(=O)c1cccc(C(F)(F)F)c1 | N | 333.8 |
| [C-]#CCNS(=O)(=O)c1cccc(C(F)(F)F)c1 | C | 359.7 |

C#CCNS(=O)(=O)c1cccc(C(N)=O)c1:

| ion formed | atom | deprotonation enthalpy (kcal/mol) |
| --- | --- | --- |
| C#CC[N-]S(=O)(=O)c1cccc(C(N)=O)c1 | N | 333.5 |
| C#CCNS(=O)(=O)c1cccc(C([NH-])=O)c1 | N | 343.9 |
| [C-]#CCNS(=O)(=O)c1cccc(C(N)=O)c1 | C | 346.8 |

C#CCNS(=O)(=O)c1cccc(C)c1:

| ion formed | atom | deprotonation enthalpy (kcal/mol) |
| --- | --- | --- |
| C#CC[N-]S(=O)(=O)c1cccc(C)c1 | N | 340.4 |
| [C-]#CCNS(=O)(=O)c1cccc(C)c1 | C | 362.1 |

C#CCNS(=O)(=O)c1cccc(CC)c1:

| ion formed | atom | deprotonation enthalpy (kcal/mol) |
| --- | --- | --- |
| C#CC[N-]S(=O)(=O)c1cccc(CC)c1 | N | 340.0 |
| [C-]#CCNS(=O)(=O)c1cccc(CC)c1 | C | 361.5 |

C#CCNS(=O)(=O)c1cccc(F)c1:

| ion formed | atom | deprotonation enthalpy (kcal/mol) |
| --- | --- | --- |
| C#CC[N-]S(=O)(=O)c1cccc(F)c1 | N | 336.4 |
| [C-]#CCNS(=O)(=O)c1cccc(F)c1 | C | 361.6 |

C#CCNS(=O)(=O)c1cccc(O)c1:

| ion formed | atom | deprotonation enthalpy (kcal/mol) |
| --- | --- | --- |
| C#CCNS(=O)(=O)c1cccc([O-])c1 | O | 334.2 |
| C#CC[N-]S(=O)(=O)c1cccc(O)c1 | N | 338.4 |
| [C-]#CCNS(=O)(=O)c1cccc(O)c1 | C | 351.4 |

C#CCNS(=O)(=O)c1cccc(OC(C)=O)c1:

| ion formed | atom | deprotonation enthalpy (kcal/mol) |
| --- | --- | --- |
| C#CC[N-]S(=O)(=O)c1cccc(OC(C)=O)c1 | N | 338.4 |
| C#CCNS(=O)(=O)c1cccc(OC([CH2-])=O)c1 | C | 350.8 |
| [C-]#CCNS(=O)(=O)c1cccc(OC(C)=O)c1 | C | 364.3 |

C#CCNS(=O)(=O)c1cccc(OC)c1:

| ion formed | atom | deprotonation enthalpy (kcal/mol) |
| --- | --- | --- |
| C#CC[N-]S(=O)(=O)c1cccc(OC)c1 | N | 339.2 |
| [C-]#CCNS(=O)(=O)c1cccc(OC)c1 | C | 358.9 |

C#CCNS(=O)(=O)c1cccc(S)c1:

| ion formed | atom | deprotonation enthalpy (kcal/mol) |
| --- | --- | --- |
| C#CCNS(=O)(=O)c1cccc([S-])c1 | S | 327.5 |
| C#CC[N-]S(=O)(=O)c1cccc(S)c1 | N | 337.0 |

C#CCNS(=O)(=O)c1cccc([N+](=O)[O-])c1:

| ion formed | atom | deprotonation enthalpy (kcal/mol) |
| --- | --- | --- |
| C#CC[N-]S(=O)(=O)c1cccc([N+](=O)[O-])c1 | N | 330.8 |
| [C-]#CCNS(=O)(=O)c1cccc([N+](=O)[O-])c1 | C | 357.4 |

C#CCNS(=O)(=O)c1ccccc1:

| ion formed | atom | deprotonation enthalpy (kcal/mol) |
| --- | --- | --- |
| C#CC[N-]S(=O)(=O)c1ccccc1 | N | 339.8 |
| [C-]#CCNS(=O)(=O)c1ccccc1 | C | 363.7 |

C#Cc1cccc(S(=O)(=O)NCBr)c1:

| ion formed | atom | deprotonation enthalpy (kcal/mol) |
| --- | --- | --- |
| [C-]#Cc1cccc(S(=O)(=O)NCBr)c1 | C | 362.0 |